Reaction energies (computed, gas phase, 298.15 K, ±3 kJ/mol)

reaction	type	reaction enthalpy (kJ/mol)
COc1nnc(Cl)cc1C + Cl -> COc1nnccc1C + ClCl	reverse of the chlorination of the aromatic ring	122.2
COc1nnc([N+](=O)[O-])n1C + O -> COc1nncn1C + O[N+](=O)[O-]	reverse of the nitration of the aromatic ring with nitric acid	96.5
COc1nnc(Cl)o1 + Cl -> COc1nnco1 + ClCl	reverse of the chlorination of the aromatic ring	102.2